Bonds broken and formed, calculated (gas phase, 298.15 K, bond dissociation enthalpies in kcal/mol, ±0.5 kcal/mol):

COC(CN)=NCC#N + hydrogen fluoride, F -> NF + COC(C)=NCC#N: ΔH 49.2 kcal/mol
  broken: N-C in COC(CN)=NCC#N 79.2, F-H in hydrogen fluoride, F 136.3
  formed: N-F in NF 69.7, C-H in COC(C)=NCC#N 96.6